Enthalpies of isomers (computed, isolated molecules, 298.15 K)

C13H24N2O2 (±1.1 kJ/mol)

isomer: enthalpy above the lowest of these (kJ/mol)
CO[C@@H]1CCC[C@@H]1NC(=O)[C@@H]1CCCCNC1: 9
CO[C@@H]1CCC[C@H]1NC(=O)[C@H]1CCCCNC1: 14
CO[C@@H]1CCC[C@@H]1NC(=O)[C@H]1CCCCNC1: 0
CO[C@@H]1CCC[C@H]1NC(=O)[C@@H]1CCCCNC1: 8

C15H23FN2O (±1.2 kJ/mol)

C[C@@H](CN)[C@@H]1c2cccc(O)c2[C@@H](N(C)C)C[C@@H]1F: 5
C[C@@H](CN)[C@@H]1c2cccc(O)c2[C@H](N(C)C)C[C@@H]1F: 3
C[C@@H](CN)[C@H]1c2cccc(O)c2[C@H](N(C)C)C[C@@H]1F: 1
C[C@@H](CN)[C@H]1c2cccc(O)c2[C@@H](N(C)C)C[C@@H]1F: 0

C18H31NOS (±4 kJ/mol)

C1CC[C@@H]2OC[C@@H](C[C@@H]3NCCS3)C[C@]23CCCC[C@@H]3C1: 41
C1C[C@@H]2CC[C@@H]2[C@@H](CN[C@@H]2CCC[C@H]3CSCO[C@H]3C2)C1: 153
O[C@@H]([C@@H]1CCC[C@H]2SCC[C@@H]2C1)[C@]12CCC[C@@H]1CNCC2: 55
CC(C)[C@@H](CC(=O)[C@]12CC[C@H]1CC2)[C@H]1CN(C(C)C)CS1: 201
CC(=O)[C@@H]1C[C@@H]2CCC[C@@H](NCC3CCCC3)[C@H]2C[C@@H]1S: 0

C5H7N3O (±1.7 kJ/mol)

C/C=C/CC(=O)N=[N+]=[N-]: 159
N#CC/N=C/CC(N)=O: 11
N#CC/C=N/CC(N)=O: 0
C=CCCC(=O)N=[N+]=[N-]: 166
[N-]=[N+]=NC(=O)CC1CC1: 193
C#CC[C@@H](O)CN=[N+]=[N-]: 320

C6H12ClN (±0.8 kJ/mol)

CN(C)[C@@H]1C[C@H]1CCl: 0
CN(C)[C@@H]1C[C@@H]1CCl: 2

C12H14 (±2 kJ/mol)

C(=C\C1CC1)/Cc1ccccc1: 63
C=C[C@@H]1CC[C@H]1c1ccccc1: 53
C=C[C@@H]1C[C@@H]1c1ccc(C)cc1: 54
c1ccc([C@@H]2[C@@H]3CCC[C@@H]32)cc1: 0